Geometry and vibrations (computed, isolated molecules, Å, at the energy minimum)

**C[C@@H]1C[C@H]1C(N)=O, C5H9NO**

16
C[C@@H]1C[C@H]1C(N)=O C5H9NO
H 2.824 0.079 -1.216
H -0.475 1.980 -0.771
H 0.108 -0.150 1.382
H 2.481 0.037 0.511
H 0.919 2.005 0.425
N -2.320 -0.946 1.042
C 0.734 0.131 -0.731
H 0.302 -0.159 -1.679
H 2.223 -1.404 -0.474
C 2.143 -0.318 -0.463
C 0.244 1.426 -0.187
H -1.842 -1.294 1.849
H -3.230 -1.306 0.820
O -2.188 0.042 -0.985
C -0.263 0.129 0.405
C -1.660 -0.253 0.072

Harmonic vibrations (cm^-1): 63, 166, 178, 195, 231, 328, 396, 427, 560, 621, 745, 794, 824, 891, 913, 964, 1037, 1072, 1076, 1104, 1124, 1154, 1204, 1242, 1280, 1386, 1423, 1457, 1498, 1501, 1516, 1627, 1757, 3034, 3108, 3111, 3145, 3166, 3176, 3246, 3612, 3752
Zero-point energy: 359.5 kJ/mol
Entropy at 298.15 K (vibrations below 60 cm^-1 counted as 60): 360.5 J/(mol K)
Rotational constants (GHz): 5.470, 1.668, 1.530

**C[C@@H]1C[C@H]1CC#N, C6H9N**

16
C[C@@H]1C[C@H]1CC#N C6H9N
C -1.403 1.630 0.250
H -2.469 1.578 0.031
H -0.997 2.510 -0.248
H -0.760 0.152 -1.249
C -0.676 -0.826 0.711
C 1.307 -1.465 -1.404
C 0.578 -0.030 0.481
C 1.739 -0.609 -0.299
H 2.354 0.189 -0.715
N 0.937 -2.135 -2.270
H 2.377 -1.206 0.355
H -1.291 1.772 1.325
C -0.698 0.377 -0.192
H -1.154 -0.739 1.676
H -0.743 -1.801 0.249
H 0.898 0.602 1.299

Harmonic vibrations (cm^-1): 75, 134, 208, 230, 288, 364, 379, 420, 619, 773, 793, 852, 902, 918, 959, 1036, 1062, 1104, 1105, 1124, 1150, 1210, 1248, 1260, 1329, 1370, 1419, 1450, 1482, 1499, 1506, 1522, 2299, 3034, 3054, 3096, 3106, 3110, 3141, 3156, 3163, 3233
Zero-point energy: 360.0 kJ/mol
Entropy at 298.15 K (vibrations below 60 cm^-1 counted as 60): 353.8 J/(mol K)
Rotational constants (GHz): 5.412, 1.622, 1.525

**C[C@@H]1C[C@@H]1CO, C5H10O**

16
C[C@@H]1C[C@@H]1CO C5H10O
H 0.341 2.176 1.457
H 0.397 1.216 -1.530
H 1.089 -1.617 -0.499
H -1.549 -0.089 -0.853
O -1.568 -1.823 0.290
H 2.063 0.485 -1.450
C 1.068 0.528 -1.033
H 1.794 0.148 1.000
C -0.103 1.215 1.196
C 0.459 -0.738 -0.492
H -0.991 1.419 0.600
H -1.362 -1.405 1.128
H -1.115 -1.592 -1.654
H -0.422 0.739 2.125
C -0.992 -1.023 -0.734
C 0.889 0.362 0.449

Harmonic vibrations (cm^-1): 92, 170, 224, 276, 293, 369, 425, 542, 778, 792, 859, 901, 979, 995, 1036, 1066, 1076, 1117, 1150, 1171, 1201, 1238, 1250, 1346, 1391, 1411, 1435, 1450, 1500, 1502, 1516, 1529, 3022, 3033, 3098, 3098, 3119, 3137, 3158, 3169, 3230, 3839
Zero-point energy: 376.7 kJ/mol
Entropy at 298.15 K (vibrations below 60 cm^-1 counted as 60): 339.2 J/(mol K)
Rotational constants (GHz): 5.345, 2.776, 2.128

**C[C@@H]1C[C@H]1CO, C5H10O**

16
C[C@@H]1C[C@H]1CO C5H10O
H -1.940 -0.545 -0.288
C 0.663 1.634 0.470
C 0.027 0.510 -0.289
C 0.343 -2.018 -0.804
O -0.046 2.857 0.329
H 0.022 -2.967 -0.376
H -1.430 0.092 1.343
H -0.268 -1.826 -1.686
C -1.133 -0.215 0.350
H -0.968 2.674 0.522
H 0.745 1.354 1.526
H 1.667 1.835 0.100
H -0.026 0.650 -1.361
H 1.377 -2.125 -1.129
C 0.196 -0.899 0.191
H 0.772 -1.012 1.102

Harmonic vibrations (cm^-1): 105, 166, 220, 258, 304, 382, 397, 489, 782, 847, 885, 920, 930, 1010, 1044, 1060, 1102, 1111, 1138, 1179, 1210, 1226, 1254, 1324, 1378, 1415, 1429, 1455, 1499, 1504, 1516, 1520, 2998, 3034, 3096, 3108, 3108, 3133, 3151, 3160, 3224, 3830
Zero-point energy: 376.2 kJ/mol
Entropy at 298.15 K (vibrations below 60 cm^-1 counted as 60): 339.2 J/(mol K)
Rotational constants (GHz): 9.589, 1.877, 1.742

**C[C@@H]1C[C@@H]1c1ccccc1, C10H12**

22
C[C@@H]1C[C@@H]1c1ccccc1 C10H12
C -1.078 0.515 1.096
C 2.350 -0.128 -0.452
H -0.865 1.526 1.416
C -1.650 -2.073 0.274
H -2.597 -2.313 2.188
C 1.575 0.873 -1.264
C -2.059 -1.643 1.533
H 0.991 3.026 -1.113
C -1.772 -0.347 1.941
H 3.392 0.176 -0.354
H 1.935 1.023 -2.273
C -0.659 0.095 -0.165
H 1.128 2.151 0.478
H 2.327 -1.115 -0.916
H 1.930 -0.226 0.549
H -0.634 -1.548 -1.542
H -0.464 1.225 -2.006
H -2.090 -0.002 2.915
C 0.077 0.995 -1.097
C 0.987 2.081 -0.592
C -0.956 -1.210 -0.565
H -1.869 -3.080 -0.051

Harmonic vibrations (cm^-1): 34, 94, 168, 218, 239, 345, 375, 412, 466, 503, 600, 627, 711, 738, 776, 800, 852, 860, 898, 931, 936, 989, 1004, 1017, 1027, 1049, 1070, 1081, 1102, 1115, 1149, 1172, 1196, 1202, 1205, 1252, 1319, 1351, 1389, 1413, 1435, 1480, 1496, 1499, 1511, 1537, 1628, 1653, 3034, 3104, 3114, 3139, 3146, 3162, 3171, 3179, 3188, 3196, 3207, 3230
Zero-point energy: 501.2 kJ/mol
Entropy at 298.15 K (vibrations below 60 cm^-1 counted as 60): 387.0 J/(mol K)
Rotational constants (GHz): 2.819, 0.917, 0.824

**CC[C@@H]1C[C@H]1C(C)(C)C, C9H18**

27
CC[C@@H]1C[C@H]1C(C)(C)C C9H18
H 2.033 -2.746 0.496
H -2.351 1.399 1.194
H 1.091 -2.560 -1.836
H -1.768 1.623 -1.839
C -1.386 0.758 -1.293
H 1.640 0.817 1.708
H 0.938 -0.646 2.531
C -1.499 2.000 0.870
H -2.236 0.138 -1.005
C 1.035 -2.338 0.316
C 1.036 -0.073 1.620
H -0.534 -2.521 -1.161
H 1.232 1.565 -1.198
C -0.136 -0.051 0.675
H -0.757 0.177 -1.969
C 1.094 -0.833 0.321
H 1.151 2.441 0.337
H 1.732 -0.402 -0.441
C -0.593 1.197 -0.063
C 0.480 -2.884 -0.993
H -0.951 2.316 1.759
H 0.410 -2.667 1.150
H 0.172 2.959 -1.029
H -0.972 -0.670 0.988
H 0.457 -3.973 -0.996
H -1.883 2.889 0.369
C 0.566 2.085 -0.510

Harmonic vibrations (cm^-1): 32, 95, 117, 180, 222, 247, 266, 276, 289, 317, 349, 364, 404, 440, 473, 500, 714, 774, 815, 861, 913, 928, 947, 950, 958, 977, 1004, 1038, 1047, 1064, 1081, 1109, 1127, 1135, 1212, 1231, 1243, 1259, 1296, 1312, 1343, 1372, 1397, 1401, 1414, 1425, 1448, 1486, 1490, 1492, 1494, 1505, 1507, 1511, 1513, 1518, 1526, 3020, 3023, 3025, 3033, 3035, 3062, 3095, 3099, 3100, 3103, 3106, 3107, 3110, 3114, 3114, 3140, 3148, 3227
Zero-point energy: 658.3 kJ/mol
Entropy at 298.15 K (vibrations below 60 cm^-1 counted as 60): 422.4 J/(mol K)
Rotational constants (GHz): 2.480, 1.024, 0.893